Bond lengths and angles of C=C(CCl)CO/C=C/C#N, calculated (gas phase, atoms numbered as in the SMILES, hydrogens last)

bond    length (Å)
C1=C2   1.333
C2-C3   1.493
C3-Cl4  1.795
C2-C5   1.494
C5-O6   1.430
O6-C7   1.336
C7=C8   1.344
C8-C9   1.424
C9#N10  1.159

angle      value (degrees)
C1-C2-C3   121.6
C1-C2-C5   121.5
C3-C2-C5   116.9
C2-C3-Cl4  110.9
C2-C5-O6   107.7
C5-O6-C7   116.5
O6-C7-C8   127.0
C7-C8-C9   119.3
C8-C9-N10  179.3